Calculated proton affinities of NC1SCCCC1O (gas phase, 298.15 K, ±1.9 kJ/mol):

| ion formed | atom | proton affinity (kJ/mol) |
| --- | --- | --- |
| [NH3+]C1SCCCC1O | N | 920 |
| NC1[SH+]CCCC1O | S | 865 |